Geometry, calculated (gas phase, Å, at the energy minimum)

**COc1ccc(Cc2cccc(OC)c2)cc1, C15H16O2**

Rotational constants (GHz): 0.867, 0.235, 0.206

33
COc1ccc(Cc2cccc(OC)c2)cc1 C15H16O2
C -3.87 1.83 -3.04
O -2.83 0.90 -3.22
C -1.75 1.01 -2.40
C -0.72 0.09 -2.61
C 0.42 0.12 -1.83
C 0.57 1.08 -0.82
C 1.82 1.10 0.03
C 2.02 -0.17 0.83
C 3.25 -0.82 0.84
C 3.42 -1.98 1.59
C 2.37 -2.49 2.34
C 1.13 -1.85 2.32
O 0.16 -2.42 3.08
C -1.11 -1.80 3.08
C 0.96 -0.69 1.57
C -0.46 1.99 -0.62
C -1.62 1.97 -1.40
H -3.51 2.85 -3.18
H -4.31 1.74 -2.04
H -4.62 1.60 -3.79
H -0.84 -0.65 -3.39
H 1.20 -0.60 -1.99
H 2.69 1.25 -0.60
H 1.77 1.95 0.71
H 4.07 -0.42 0.26
H 4.37 -2.48 1.60
H 2.48 -3.39 2.93
H -1.74 -2.39 3.72
H -1.54 -1.77 2.07
H -1.04 -0.78 3.46
H -0.00 -0.19 1.53
H -0.36 2.74 0.16
H -2.39 2.69 -1.21

**C=C[C@@H]1C[C@@H]2SC[C@]2(NC(=O)c2ccccc2)[C@H]1C, C16H19NOS**

Rotational constants (GHz): 0.567, 0.211, 0.171

38
C=C[C@@H]1C[C@@H]2SC[C@]2(NC(=O)c2ccccc2)[C@H]1C C16H19NOS
C -3.15 -3.40 0.36
C -2.35 -3.06 -0.65
C -1.62 -1.77 -0.77
C -1.94 -0.99 -2.06
C -0.69 -0.15 -2.34
S 0.41 -0.69 -3.71
C 1.58 -0.64 -2.30
C 0.40 -0.55 -1.31
N 0.55 0.35 -0.19
C 0.85 1.67 -0.32
O 0.95 2.22 -1.41
C 1.04 2.42 0.96
C 1.78 3.61 0.89
C 2.00 4.35 2.04
C 1.48 3.93 3.26
C 0.73 2.76 3.33
C 0.51 2.01 2.18
C -0.09 -1.93 -0.83
C 0.54 -2.46 0.45
H -3.33 -2.72 1.18
H -3.65 -4.36 0.38
H -2.19 -3.77 -1.47
H -1.87 -1.14 0.10
H -2.84 -0.38 -1.95
H -2.12 -1.69 -2.88
H -0.86 0.92 -2.40
H 2.20 -1.53 -2.19
H 2.17 0.26 -2.32
H 0.68 -0.06 0.72
H 2.16 3.92 -0.07
H 2.58 5.26 1.99
H 1.65 4.51 4.16
H 0.31 2.43 4.27
H -0.10 1.12 2.24
H 0.13 -2.62 -1.65
H 1.63 -2.44 0.39
H 0.22 -1.90 1.33
H 0.23 -3.49 0.61

**CN(CC(=O)O)C(=O)CC1CCC1, C9H15NO3**

Rotational constants (GHz): 1.367, 0.462, 0.426

28
CN(CC(=O)O)C(=O)CC1CCC1 C9H15NO3
C 1.97 1.23 0.65
N 0.61 1.69 0.46
C 0.12 2.63 1.46
C -0.57 1.93 2.62
O -0.13 1.94 3.74
O -1.70 1.29 2.30
C -0.28 1.19 -0.43
O -1.47 1.50 -0.37
C 0.19 0.19 -1.46
C 0.14 -1.22 -0.88
C 0.28 -2.42 -1.84
C -0.76 -3.16 -0.98
C -1.23 -1.79 -0.44
H 2.08 0.75 1.62
H 2.66 2.08 0.60
H 2.24 0.52 -0.12
H 0.96 3.19 1.85
H -0.59 3.31 0.97
H -1.86 1.39 1.34
H -0.52 0.26 -2.28
H 1.18 0.43 -1.85
H 0.86 -1.32 -0.06
H -0.12 -2.17 -2.82
H 1.27 -2.86 -1.96
H -1.50 -3.78 -1.49
H -0.29 -3.75 -0.20
H -2.03 -1.37 -1.05
H -1.50 -1.70 0.61

**C=CCOCOCOC(C)=O, C7H12O4**

Rotational constants (GHz): 1.241, 0.872, 0.560

23
C=CCOCOCOC(C)=O C7H12O4
C 1.69 -0.58 2.28
C 1.30 0.66 1.99
C 1.30 1.21 0.61
O 0.01 1.76 0.34
C -0.09 2.30 -0.93
O -0.02 1.34 -1.96
C -1.02 0.39 -1.91
O -0.55 -0.70 -1.11
C -1.49 -1.61 -0.78
C -0.93 -2.66 0.13
O -2.62 -1.55 -1.18
H 2.02 -1.26 1.50
H 1.70 -0.95 3.29
H 0.96 1.32 2.77
H 2.05 2.01 0.51
H 1.54 0.43 -0.12
H 0.71 3.00 -1.14
H -1.06 2.80 -0.96
H -1.19 0.02 -2.92
H -1.94 0.77 -1.48
H -0.05 -3.10 -0.31
H -0.64 -2.19 1.07
H -1.69 -3.41 0.32

**O=C(O)CCO[SiH2]F, C3H7FO3Si**

Rotational constants (GHz): 2.586, 1.275, 0.988

15
O=C(O)CCO[SiH2]F C3H7FO3Si
O 0.58 1.02 -1.28
C 1.25 0.12 -0.85
O 2.10 -0.58 -1.60
C 1.25 -0.33 0.59
C 0.06 0.22 1.35
O -1.13 -0.43 0.95
Si -2.20 0.02 -0.18
F -1.85 -0.64 -1.58
H 2.04 -0.23 -2.50
H 1.26 -1.42 0.62
H 2.18 0.01 1.04
H -0.02 1.29 1.18
H 0.19 0.03 2.41
H -3.49 -0.54 0.22
H -2.22 1.47 -0.35

**COc1c(O)ccc(F)c1C, C8H9FO2**

Rotational constants (GHz): 1.569, 1.041, 0.657

20
COc1c(O)ccc(F)c1C C8H9FO2
C -0.65 1.60 -1.77
O -0.75 0.19 -1.58
C -0.42 -0.20 -0.30
C -1.48 -0.52 0.54
O -2.76 -0.43 0.09
C -1.23 -0.94 1.84
C 0.08 -1.04 2.29
C 1.11 -0.73 1.42
F 2.38 -0.84 1.86
C 0.91 -0.31 0.11
C 2.06 -0.03 -0.81
H -1.32 2.13 -1.09
H -0.93 1.80 -2.80
H 0.37 1.95 -1.60
H -2.70 -0.22 -0.85
H -2.06 -1.18 2.49
H 0.31 -1.36 3.29
H 2.45 0.98 -0.65
H 2.87 -0.73 -0.62
H 1.75 -0.12 -1.84